Calculated isomers of C5H8N2O2 (isolated molecules, 298.15 K, machine-learned potential, ±0.19 kcal/mol)

| isomer | ΔH relative to the lowest isomer listed (kcal/mol) |
| --- | --- |
| NC[C@@H]1NC(=O)[C@H]1C=O | 0.0 |
| NC[C@@H]1NC(=O)[C@@H]1C=O | 0.7 |